## Computed conformers (gas phase, atoms numbered as in the SMILES, hydrogens last, ±0.1 kcal/mol)

### C[C@@]12CCCC[C@H]1CCNC2

{"conformer": "1", "shape": "differs in other angles", "energy_above_the_lowest_kcal_per_mol": 0.00}
{"conformer": "2", "shape": "differs in other angles", "energy_above_the_lowest_kcal_per_mol": 0.95}

### C[C@@]12CCCCC[C@@H]1[C@@H](C[C@H](O)/C=N/O)[C@H](CO)N2

{"conformer": "1", "shape": "C8-C9-C10-C11 -78°; C9-C10-C11-O12 -168°; C10-C11-O12-H38 -126°; C10-C11-C13-N14 117°; C13-N14-O15-H40 -179°; hydrogen bond O12-H···N14 2.04 Å; hydrogen bond O18-H···N19 2.20 Å", "energy_above_the_lowest_kcal_per_mol": 0.00}
{"conformer": "2", "shape": "C8-C9-C10-C11 -155°; C9-C10-C11-O12 -172°; C10-C11-O12-H38 -125°; C10-C11-C13-N14 119°; C13-N14-O15-H40 -179°; hydrogen bond O12-H···N14 2.04 Å", "energy_above_the_lowest_kcal_per_mol": 0.29}
{"conformer": "3", "shape": "C8-C9-C10-C11 -74°; C9-C10-C11-O12 67°; C10-C11-O12-H38 -138°; C10-C11-C13-N14 129°; C13-N14-O15-H40 178°; hydrogen bond O12-H···N14 2.07 Å; hydrogen bond O18-H···N19 2.19 Å", "energy_above_the_lowest_kcal_per_mol": 1.33}
{"conformer": "4", "shape": "C8-C9-C10-C11 83°; C9-C10-C11-O12 -56°; C10-C11-O12-H38 -132°; C10-C11-C13-N14 126°; C13-N14-O15-H40 180°; hydrogen bond O12-H···N14 2.05 Å", "energy_above_the_lowest_kcal_per_mol": 2.22}
{"conformer": "5", "shape": "C8-C9-C10-C11 -118°; C9-C10-C11-O12 -61°; C10-C11-O12-H38 -135°; C10-C11-C13-N14 126°; C13-N14-O15-H40 179°; hydrogen bond O12-H···N14 2.04 Å; hydrogen bond O18-H···O12 1.93 Å", "energy_above_the_lowest_kcal_per_mol": 3.02}